Computed positions (Å) and forces (eV/Å, ±0.009), distorted molecules. Atoms in the order of the SMILES, hydrogens last

## COC(=O)/C=C/OCc1ccc(Cl)cc1

Energy above the relaxed shape: 0.51 eV

{"atoms": ["C", "O", "C", "O", "C", "C", "O", "C", "C", "C", "C", "C", "Cl", "C", "C", "H", "H", "H", "H", "H", "H", "H", "H", "H", "H", "H"],
 "positions": [[0.02, 2.18, -3.99], [-0.33, 1.56, -2.78], [-0.14, 0.2, -2.75], [0.42, -0.36, -3.65], [-0.51, -0.38, -1.42], [-0.36, -1.67, -1.26], [-0.7, -2.41, -0.16], [-1.31, -1.69, 0.89], [-0.37, -0.87, 1.7], [-0.86, 0.33, 2.24], [0.04, 1.14, 3.0], [1.33, 0.73, 3.17], [2.38, 1.71, 4.15], [1.74, -0.5, 2.66], [0.97, -1.27, 1.91], [-0.22, 3.23, -3.89], [1.14, 2.06, -4.11], [-0.47, 1.75, -4.84], [-0.95, 0.3, -0.7], [0.09, -2.24, -2.03], [-1.73, -2.5, 1.54], [-2.17, -1.13, 0.48], [-1.85, 0.73, 2.01], [-0.33, 2.07, 3.41], [2.82, -0.78, 2.82], [1.3, -2.17, 1.48]],
 "forces": [[2.23, 0.69, -0.05], [-1.07, -1.21, 0.9], [0.98, 0.91, 0.97], [-0.36, -0.49, -0.27], [-0.63, 2.01, -1.05], [-0.05, -1.04, 0.98], [0.53, 0.16, -0.84], [-1.16, -1.46, 0.55], [-0.36, 0.93, -0.01], [1.24, 0.41, 0.05], [-2.06, 0.13, -0.61], [0.31, -0.27, 0.64], [0.09, -0.18, -0.21], [4.24, 1.25, 1.5], [-3.03, -0.64, -1.1], [-0.02, -0.25, 0.02], [-1.23, 0.24, -0.21], [-0.33, -0.35, -0.39], [0.14, -0.1, -0.08], [0.16, -0.6, -0.34], [0.29, 0.74, -0.55], [0.38, 0.07, 0.29], [0.44, -0.5, 0.21], [0.26, -0.14, -0.04], [-1.35, 0.32, -0.06], [0.34, -0.62, -0.27]]}

## N[C@H]1CCC=C[C@H]1OC(F)(F)F

Energy above the relaxed shape: 10.04 eV

{"atoms": ["N", "C", "C", "C", "C", "C", "C", "O", "C", "F", "F", "F", "H", "H", "H", "H", "H", "H", "H", "H", "H", "H"],
 "positions": [[0.62, -2.1, 0.04], [-0.14, -0.9, 0.48], [0.96, -0.3, 1.39], [0.4, 0.76, 2.13], [-0.68, 1.51, 1.26], [-1.11, 1.28, 0.22], [-0.58, -0.22, -0.39], [0.3, 0.21, -1.41], [-0.03, 0.42, -2.73], [1.24, 0.54, -3.51], [-0.91, 1.03, -3.02], [-0.25, -0.89, -3.29], [1.39, -2.02, -0.63], [0.12, -2.61, -0.71], [-0.75, -1.4, 1.26], [1.61, 0.36, 0.75], [1.52, -0.82, 2.05], [0.77, 1.46, 2.72], [-0.37, 0.35, 2.95], [-1.01, 2.62, 1.78], [-1.74, 1.76, -0.38], [-1.35, -0.6, -0.97]],
 "forces": [[-0.39, -2.9, -2.48], [11.62, -14.2, 16.04], [0.76, 4.15, -3.76], [-9.26, -0.48, 0.8], [6.02, 7.71, 16.84], [-2.88, -8.65, -12.56], [-10.09, 15.73, -14.22], [3.04, 1.54, -2.21], [13.7, -13.71, 2.69], [-2.53, 2.11, 2.33], [-10.62, 9.71, -3.58], [-1.03, 0.14, 0.79], [0.72, 1.72, 0.89], [-1.02, -0.06, 1.09], [-0.98, 0.91, -0.96], [0.21, -1.62, -0.13], [1.75, -3.13, 1.34], [3.29, 2.94, 1.92], [1.22, 0.12, -1.11], [0.97, -2.93, -1.22], [-2.48, 1.96, -2.17], [-2.0, -1.07, -0.34]]}

## N=C(Cl)Cc1ccc([N+](=O)[O-])cc1

Energy above the relaxed shape: 3.48 eV

{"atoms": ["N", "C", "Cl", "C", "C", "C", "C", "C", "N", "O", "O", "C", "C", "H", "H", "H", "H", "H", "H", "H"],
 "positions": [[-3.3, -1.25, 1.23], [-2.65, 0.05, 0.49], [-3.29, 0.31, -0.94], [-1.7, 0.58, 1.27], [-0.4, 0.37, 0.54], [0.11, 1.34, -0.32], [1.3, 1.13, -0.99], [1.97, -0.07, -0.8], [3.23, -0.3, -1.51], [3.81, -1.36, -1.31], [3.63, 0.58, -2.26], [1.5, -1.05, 0.05], [0.3, -0.83, 0.72], [-4.02, -1.7, 0.66], [-1.62, 0.27, 2.31], [-1.99, 1.63, 1.23], [-0.43, 2.26, -0.46], [1.72, 1.87, -1.66], [2.05, -1.97, 0.18], [-0.09, -1.58, 1.39]],
 "forces": [[3.31, 5.18, -1.72], [-8.06, -12.01, 3.71], [-0.5, 1.68, -3.21], [4.37, 3.97, 1.78], [0.93, 0.34, 0.12], [0.06, -0.03, -0.07], [-0.02, 0.0, -0.05], [0.02, 0.02, -0.02], [-0.01, -0.05, 0.03], [-0.01, 0.02, 0.0], [0.01, 0.03, -0.02], [-0.04, 0.03, -0.01], [-0.08, 0.02, 0.03], [-0.13, 0.43, -0.78], [-0.62, -0.41, -0.34], [0.8, 0.8, 0.52], [0.01, 0.03, 0.02], [0.0, 0.0, 0.01], [0.01, -0.02, 0.01], [-0.05, -0.01, 0.0]]}